**Calculated effects of one substituent (gas phase, 298.15 K, ±0.5 kcal/mol)**

**Bond dissociation enthalpy**

| substituent | molecule | product | bond dissociation enthalpy (kcal/mol) |
| --- | --- | --- | --- |
| carbamoyl | NC(=O)c1ccnc(C(=O)O)c1 | NC(=O)c1[c]c(C(=O)O)ncc1 + [H] | 113.9 |
| acetyl | CC(=O)c1ccnc(C(=O)O)c1 | CC(=O)c1[c]c(C(=O)O)ncc1 + [H] | 115.1 |
| vinyl | C=Cc1ccnc(C(=O)O)c1 | C=Cc1[c]c(C(=O)O)ncc1 + [H] | 115.2 |
| hydroxymethyl | O=C(O)c1cc(CO)ccn1 | O=C(O)c1[c]c(CO)ccn1 + [H] | 115.6 |
| hydroxy | O=C(O)c1cc(O)ccn1 | O=C(O)c1[c]c(O)ccn1 + [H] | 116.5 |
| carboxy | O=C(O)c1ccnc(C(=O)O)c1 | O=C(O)c1[c]c(C(=O)O)ncc1 + [H] | 117.1 |
| bromo | O=C(O)c1cc(Br)ccn1 | O=C(O)c1[c]c(Br)ccn1 + [H] | 117.2 |
| trifluoromethyl | O=C(O)c1cc(C(F)(F)F)ccn1 | O=C(O)c1[c]c(C(F)(F)F)ccn1 + [H] | 117.5 |

| substituent | molecule | product | bond dissociation enthalpy (kcal/mol) |
| --- | --- | --- | --- |
| methylthio | CSCCCCCOC(C)=O | [CH2]CCSC + [CH2]COC(C)=O | 90.1 |
| formyl | CC(=O)OCCCCCC=O | [CH2]COC(C)=O + [CH2]CCC=O | 90.2 |
| tert-butyl | CC(=O)OCCCCCC(C)(C)C | [CH2]COC(C)=O + [CH2]CCC(C)(C)C | 90.3 |
| ethynyl | C#CCCCCCOC(C)=O | C#CCC[CH2] + [CH2]COC(C)=O | 90.4 |
| mercapto | CC(=O)OCCCCCS | [CH2]COC(C)=O + [CH2]CCS | 91.0 |
| acetamido | CC(=O)NCCCCCOC(C)=O | [CH2]CCNC(C)=O + [CH2]COC(C)=O | 91.6 |
| carbamoyl | CC(=O)OCCCCCC(N)=O | [CH2]COC(C)=O + [CH2]CCC(N)=O | 91.7 |
| hydroxy | CC(=O)OCCCCCO | [CH2]COC(C)=O + [CH2]CCO | 92.3 |

**Proton affinity**

| substituent | molecule | product | proton affinity (kcal/mol) |
| --- | --- | --- | --- |
| fluoro | N#CC(N)(F)Cc1ccc(N)cc1 | N#CC([NH3+])(F)Cc1ccc(N)cc1 | 201.9 |
| H | N#CC(N)Cc1ccc(N)cc1 | N#CC([NH3+])Cc1ccc(N)cc1 | 212.1 |
| formyl | N#CC(N)(C=O)Cc1ccc(N)cc1 | N#CC([NH3+])(C=O)Cc1ccc(N)cc1 | 213.7 |
| carboxy | N#CC(N)(Cc1ccc(N)cc1)C(=O)O | N#CC([NH3+])(Cc1ccc(N)cc1)C(=O)O | 213.9 |
| propynyl | CC#CC(N)(C#N)Cc1ccc(N)cc1 | CC#CC([NH3+])(C#N)Cc1ccc(N)cc1 | 216.7 |
| methoxymethyl | COCC(N)(C#N)Cc1ccc(N)cc1 | COCC([NH3+])(C#N)Cc1ccc(N)cc1 | 220.4 |